Bonds broken and formed, computed (gas phase, 298.15 K, bond dissociation enthalpies in kJ/mol, ±3 kJ/mol):

O=S(=O)(c1ccccc1)C1CCCCCCO1 + chlorine, ClCl -> O=S(=O)(c1ccccc1Cl)C1CCCCCCO1 + hydrogen chloride, Cl; broken C-H in O=S(=O)(c1ccccc1)C1CCCCCCO1 478.7, Cl-Cl in chlorine, ClCl 242.0; formed C-Cl in O=S(=O)(c1ccccc1Cl)C1CCCCCCO1 393.5, H-Cl in hydrogen chloride, Cl 431.1; ΔH 720.7 - 824.6 = -103.9 kJ/mol